## Tautomers (computed, gas phase, 298.15 K, machine-learned potential, ±1.4 kJ/mol)

| tautomer A | tautomer B | ΔH (A to B) (kJ/mol) | ΔG (A to B) (kJ/mol) |
| --- | --- | --- | --- |
| OCc1cn[nH]n1 | OCc1cnn[nH]1 | 14.3 | 14.4 |
| OCc1c[nH]nn1 | OCc1cnn[nH]1 | 2.1 | 2.2 |